**Calculated tautomeric equilibria (gas phase, 298.15 K, ±1.5 kJ/mol)**

tautomer A: tautomer B | ΔH (A to B) (kJ/mol) | ΔG (A to B) (kJ/mol)
C=C(O)CN=C(C)OC: COC(C)=NCC(C)=O | -42 | -44
COC(C)=NC=C(C)O: COC(C)=NCC(C)=O | -7 | -9
CSCC=O: CSC=CO | 21 | 22
CCC1CC1=C(N)O: CCC1CC1C(N)=O | -150 | -150
CCC1CC1C(=N)O: CCC1CC1C(N)=O | -56 | -59
O=C1C=CN=C(Cl)C1: Oc1ccnc(Cl)c1 | -71 | -67
O=c1cc[nH]c(Cl)c1: Oc1ccnc(Cl)c1 | -23 | -22